# Bonds broken and formed, computed (gas phase, 298.15 K, bond dissociation enthalpies in kcal/mol, from a machine-learned potential, ±0.6 kcal/mol)

CCNC(=O)c1cccc(C(C)=O)c1 + methane, C → CCCNC(=O)c1cccc(C(C)=O)c1 + hydrogen, [H][H]; broken C-H in CCNC(=O)c1cccc(C(C)=O)c1 102.3, C-H in methane, C 104.7; formed C-C in CCCNC(=O)c1cccc(C(C)=O)c1 90.4, H-H in hydrogen, [H][H] 104.1; ΔH 207.0 - 194.5 = 12.5 kcal/mol

O=Cc1nc(F)c[nH]1 + hydrogen fluoride, F → O=CF + Fc1c[nH]cn1; broken C-C in O=Cc1nc(F)c[nH]1 106.5, F-H in hydrogen fluoride, F 136.3; formed C-F in O=CF 120.5, C-H in Fc1c[nH]cn1 117.8; ΔH 242.8 - 238.3 = 4.5 kcal/mol

COC(=O)c1cc2ccccc2c(SC)c1[N+](=O)[O-] + methane, C → CSc1c([N+](=O)[O-])c(C)cc2ccccc12 + methyl formate, COC=O; broken C-C in COC(=O)c1cc2ccccc2c(SC)c1[N+](=O)[O-] 106.8, C-H in methane, C 104.7; formed C-C in CSc1c([N+](=O)[O-])c(C)cc2ccccc12 106.8, C-H in methyl formate, COC=O 99.4; ΔH 211.5 - 206.2 = 5.3 kcal/mol